Tautomeric equilibria (computed, gas phase, 298.15 K, from a machine-learned potential, ±0.5 kcal/mol):

tautomer A: tautomer B; ΔH (A to B) (kcal/mol); ΔG (A to B) (kcal/mol)
- CC(C)(C)CNC(=O)CN: CC(C)(C)CNC(O)=CN; 23.3; 23.7
- CC(C)(C)CNC(=O)CN: CC(C)(C)CN=C(O)CN; 13.5; 13.7
- CC(C)(C)CNC(=O)CN: CC(C)(C)CNC(O)C=N; 25.4; 25.6
- CC(C)C(N)C(=O)NCBr: CC(C)C(=N)C(O)NCBr; 21.7; 21.4
- CC(C)C(N)C(=O)NCBr: CC(C)C(N)C(O)=NCBr; 13.3; 13.4
- CC(C)C(N)C(=O)NCBr: CC(C)C(N)=C(O)NCBr; 22.7; 22.8
- CC(C)C(N)C(=O)NCBr: CC(C)=C(N)C(O)NCBr; 22.5; 21.8
- CC(C)C(N)C(=O)NCC#N: CC(C)=C(N)C(O)NCC#N; 24.0; 23.5
- CC(C)C(N)C(=O)NCC#N: CC(C)C(N)C(O)=NCC#N; 11.6; 11.9
- CC(C)C(N)C(=O)NCC#N: CC(C)C(N)=C(O)NCC#N; 24.5; 24.7
- CC(C)C(N)C(=O)NCC#N: CC(C)C(=N)C(O)NCC#N; 20.0; 20.1